Bond dissociation enthalpies (computed, gas phase, 298.15 K, machine-learned potential, ±0.5 kcal/mol)

N#CCC(=O)NCN:

bond: radicals formed; bond dissociation enthalpy (kcal/mol)
C-C: [C]#N + [CH2]C(=O)NCN; 116.5
N-H: N#CCC(=O)[N]CN + [H]; 110.7
N-H: N#CCC(=O)NC[NH] + [H]; 102.6
C-N: N#CC[C]=O + [NH]CN; 101.2
C-N: N#CCC([NH])=O + [CH2]N; 96.0
C-H: N#CCC(=O)N[CH]N + [H]; 93.4
C-H: N#C[CH]C(=O)NCN + [H]; 91.6
C-N: [CH2]NC(=O)CC#N + [NH2]; 83.3
C-C: [CH2]C#N + NCN[C]=O; 80.4

Cc1cncc(C)c1O:

C-O: Cc1[c]c(C)cnc1 + [OH]; 112.9
C-H: Cc1[c]ncc(C)c1O + [H]; 107.1
C-C: [CH3] + Cc1cnc[c]c1O; 104.6
C-H: [CH2]c1cncc(C)c1O + [H]; 90.3
O-H: Cc1cncc(C)c1[O] + [H]; 90.0

CC#CC(C)Cl:

C-C: [CH3] + [C]#CC(C)Cl; 126.6
C-C: [C]#CC + C[CH]Cl; 119.2
C-H: [CH2]C(Cl)C#CC + [H]; 102.1
C-H: [CH2]C#CC(C)Cl + [H]; 91.1
C-H: CC#C[C](C)Cl + [H]; 85.7
C-C: CC#C[CH]Cl + [CH3]; 77.9
C-Cl: CC#C[CH]C + [Cl]; 71.2

Cn1cccc1:

C-H: Cn1[c]ccc1 + [H]; 119.6
C-H: Cn1c[c]cc1 + [H]; 119.2
C-H: [CH2]n1cccc1 + [H]; 93.2
C-N: [CH3] + C1=C[N]C=C1; 78.9

NCC(=O)NCC=O:

N-H: NCC(=O)[N]CC=O + [H]; 109.6
N-H: [NH]CC(=O)NCC=O + [H]; 99.9
C-N: NC[C]=O + [NH]CC=O; 98.1
C-N: [NH]C(=O)CN + [CH2]C=O; 90.7
C-H: NCC(=O)NC[C]=O + [H]; 90.4
C-H: N[CH]C(=O)NCC=O + [H]; 86.5
C-N: [NH2] + [CH2]C(=O)NCC=O; 83.6
C-C: [CH2]N + O=[C]NCC=O; 82.9
C-H: NCC(=O)N[CH]C=O + [H]; 79.5
C-C: [CH2]NC(=O)CN + [CH]=O; 76.8

C#CC1C2CCCC12:

C-C: [C]#C + [CH]1C2CCCC12; 133.4
C-H: [C]#CC1C2CCCC12 + [H]; 130.4
C-H: C#CC1[C]2CCCC21 + [H]; 110.5
C-H: C#C[C]1C2CCCC12 + [H]; 98.1
C-H: C#CC1C2C[CH]CC12 + [H]; 97.4
C-H: C#CC1C2[CH]CCC12 + [H]; 96.5